## Bond dissociation enthalpy by substituent (computed, gas phase, 298.15 K, ±0.02 eV)

| substituent | molecule | product | bond dissociation enthalpy (eV) |
| --- | --- | --- | --- |
| vinyl | C=CCNC(=O)CBr | C=CCN[C]=O + [CH2]Br | 3.759 |
| H | CNC(=O)CBr | CN[C]=O + [CH2]Br | 3.762 |
| cyclopropyl | O=C(CBr)NCC1CC1 | O=[C]NCC1CC1 + [CH2]Br | 3.762 |
| methyl | CCNC(=O)CBr | CCN[C]=O + [CH2]Br | 3.765 |
| ethynyl | C#CCNC(=O)CBr | C#CCN[C]=O + [CH2]Br | 3.766 |
| acetyl | CC(=O)CNC(=O)CBr | CC(=O)CN[C]=O + [CH2]Br | 3.769 |
| isopropyl | CC(C)CNC(=O)CBr | CC(C)CN[C]=O + [CH2]Br | 3.773 |
| formyl | O=CCNC(=O)CBr | O=[C]NCC=O + [CH2]Br | 3.773 |
| trimethylsilyl | C[Si](C)(C)CNC(=O)CBr | C[Si](C)(C)CN[C]=O + [CH2]Br | 3.781 |
| mercapto | O=C(CBr)NCS | O=[C]NCS + [CH2]Br | 3.793 |
| bromo | O=C(CBr)NCBr | O=[C]NCBr + [CH2]Br | 3.794 |
| hydroxy | O=C(CBr)NCO | O=[C]NCO + [CH2]Br | 3.795 |